Geometry (calculated, isolated molecules, Å, at the energy minimum):

20
C7H8N2O3
H 0.1423 1.7642 -0.7337
N 0.6598 -0.2564 0.9054
H 0.3864 0.7381 3.9348
H 0.2219 -1.0106 3.8575
C 0.0212 -0.3524 -0.3755
C -0.0988 -0.0173 2.0150
H -0.2687 1.5000 -3.0839
H 1.6900 -0.2407 3.2275
C -0.5250 0.9367 -0.9704
H -0.7756 -1.1049 -0.3609
O 0.7272 -0.2188 -2.6103
H 1.5596 -0.7014 0.9915
C -0.4302 0.6211 -2.4668
C 0.6129 -0.1392 3.3356
N -2.5601 -0.6550 -3.3254
O -1.2738 0.2856 1.9197
C 1.0455 -0.7727 -1.4123
C -1.6162 -0.0966 -2.9611
H -1.5312 1.1703 -0.6417
O 2.0129 -1.4501 -1.2452

Structure: CC(=O)N[C@H]1C[C@H](C#N)OC1=O

20
C7H8N2O3
H 0.0276 -1.5703 -0.7465
H -0.3112 0.3669 -3.0861
H 2.0616 -0.3396 3.4295
H 1.6391 1.3662 3.4811
O -2.5846 1.0037 0.1068
H 0.3625 0.1424 3.6222
C -0.7040 -0.3853 -2.4012
C 1.3067 0.3870 3.1420
C 0.2298 -0.6045 -1.2073
N -0.0476 0.3176 1.1191
H 0.2314 1.4561 -0.6079
C -1.7144 0.5984 -0.6017
H -0.8544 0.4575 1.7059
O 2.1840 0.4985 0.9141
H 1.2787 -0.5405 -1.4743
C -0.2327 0.5158 -0.2885
C 1.2105 0.4112 1.6403
O -1.9376 0.1100 -1.8467
C -0.9844 -1.6066 -3.1558
N -1.1613 -2.5845 -3.7451

Structure: CC(=O)N[C@H]1C[C@@H](C#N)OC1=O

23
C7H10N2O4
H -1.3253 -1.1564 -0.8992
C -0.9094 0.5217 1.3037
C -1.2736 2.2360 -1.4365
O 2.1071 -1.3882 -0.8925
O -0.8433 0.4628 2.4958
O -1.9326 1.1200 0.6493
O -1.0387 2.2460 -2.6269
H -2.7560 0.7409 -1.1871
H -0.2391 -0.1439 -1.8758
C -0.7937 -0.2071 -0.9465
H 0.5317 -1.3976 1.8190
H 0.8331 0.7193 0.1046
H 2.5401 -3.7454 0.2706
C -1.7723 0.9546 -0.7776
C 2.4472 -2.8941 0.9394
N 0.6736 -1.2303 0.8360
H -0.8756 4.1800 -1.0304
C 1.7519 -1.7792 0.2036
H 1.9234 -3.1965 1.8429
H 3.4504 -2.5623 1.1985
C 0.0705 -0.0449 0.2950
H -1.4531 3.2662 0.3291
N -1.1162 3.2985 -0.6149

Structure: CC(=O)N[C@H]1C[C@H](C(N)=O)OC1=O